Relaxed molecules: calculated positions (Å); atoms in no particular order

Positions:
C1 0.796 0.502 1.851
H2 3.404 0.283 1.468
N3 1.500 -0.305 0.875
H4 -1.318 3.146 -1.699
F5 -1.808 -2.180 0.609
H6 3.340 -1.114 0.364
H7 -0.269 0.493 1.658
H8 -0.935 -2.604 -1.155
C9 -2.136 2.445 -1.798
H10 -3.070 2.820 -2.189
C11 -0.482 -0.622 -0.545
O12 1.456 -1.936 -0.702
H13 0.972 0.098 2.850
H14 1.154 1.533 1.831
C15 -0.745 0.646 -0.907
C16 -1.432 -1.765 -0.672
H17 -2.339 -1.503 -1.208
C18 0.898 -1.019 -0.113
H19 0.050 1.377 -0.794
C20 2.870 -0.633 1.214
H21 -2.829 0.486 -1.558
C22 -1.991 1.161 -1.448
H23 2.910 -1.311 2.069

Bonds of each atom but hydrogen, with their lengths:
C1: N3 1.449, H7 1.082, H13 1.092, H14 1.092
N3: C1 1.449, C18 1.360, C20 1.449
F5: C16 1.398
C9: H4 1.082, H10 1.080, C22 1.339
C11: C15 1.345, C16 1.492, C18 1.500
O12: C18 1.224
C15: C11 1.345, H19 1.086, C22 1.453
C16: F5 1.398, H8 1.088, C11 1.492, H17 1.086
C18: N3 1.360, C11 1.500, O12 1.224
C20: H2 1.090, N3 1.449, H6 1.084, H23 1.092
C22: C9 1.339, C15 1.453, H21 1.082

Double bonds: C9=C22, C11=C15, O12=C18

SMILES: C=C/C=C(\CF)C(=O)N(C)C

Atoms in the order of the SMILES: C9, C22, C15, C11, C16, F5, C18, O12, N3, C1, C20


Positions:
O1 -2.664 0.164 -2.418
C2 -2.098 0.150 -1.347
H3 -1.021 0.901 1.106
H4 -1.784 1.094 -0.874
C5 0.956 0.230 0.744
H6 2.792 1.666 -0.469
H7 2.102 1.255 -2.066
H8 0.535 -0.354 2.858
O9 0.965 0.681 -0.504
H10 2.845 -0.009 -1.046
C11 -1.087 -1.165 0.507
O12 1.934 0.036 1.420
H13 -2.184 -1.997 -1.082
C14 -1.797 -1.095 -0.627
O15 -0.402 -0.318 2.626
H16 -0.907 -2.128 0.970
C17 -0.457 -0.020 1.256
C18 2.273 0.913 -1.053

Bonds of each atom but hydrogen, with their lengths:
O1: C2 1.211
C2: O1 1.211, H4 1.102, C14 1.469
C5: O9 1.327, O12 1.205, C17 1.524
O9: C5 1.327, C18 1.437
C11: C14 1.340, H16 1.084, C17 1.506
O12: C5 1.205
C14: C2 1.469, C11 1.340, H13 1.082
O15: H8 0.966, C17 1.403
C17: H3 1.090, C5 1.524, C11 1.506, O15 1.403
C18: H6 1.085, H7 1.083, O9 1.437, H10 1.085

Double bonds: O1=C2, C5=O12, C11=C14

SMILES: COC(=O)[C@H](O)/C=C\C=O

Atoms in the order of the SMILES: C18, O9, C5, O12, C17, O15, C11, C14, C2, O1